# Enthalpies of isomers, computed (isolated molecules, 298.15 K)

## C15H21N3O3S2 (±1.4 kJ/mol)

isomer	relative enthalpy (kJ/mol)
C=C[C@@]1(CC(=O)[C@@H]2Cc3ncsc3CN2)CCC[C@@H]1S(N)(=O)=O	0.0
C=C[C@@]1(CC(=O)[C@H]2Cc3ncsc3CN2)CCC[C@@H]1S(N)(=O)=O	0.2
C=C[C@@]1(CC(=O)[C@@H]2Cc3ncsc3CN2)CCC[C@H]1S(N)(=O)=O	5.5
C=C[C@@]1(CC(=O)[C@H]2Cc3ncsc3CN2)CCC[C@H]1S(N)(=O)=O	10.5

## C13H20 (±2 kJ/mol)

isomer	relative enthalpy (kJ/mol)
CC(C)CC[C@@H](C)c1ccccc1	0.0
CCCC[C@@H](C)Cc1ccccc1	5.2
CC[C@@H](C)CCCc1ccccc1	8.8

## C11H14NP (±2 kJ/mol)

isomer	relative enthalpy (kJ/mol)
CP(C)Cc1cccc(CC#N)c1	0.0
CP(C)[C@@H](CC#N)c1ccccc1	7.3

## C19H27N3S (±1.4 kJ/mol)

isomer	relative enthalpy (kJ/mol)
C(=N/[C@@H]1CNC[C@@H]2SCC[C@@H]21)/c1ccccc1C[C@@H]1CCNC1	0.0
C(=N/[C@@H]1CNC[C@@H]2SCC[C@@H]21)/c1ccccc1C[C@H]1CCNC1	2.0
C(=N/[C@@H]1CNC[C@@H]2SCC[C@H]21)/c1ccccc1C[C@H]1CCNC1	7.0
C(=N/[C@@H]1CNC[C@H]2SCC[C@@H]12)/c1ccccc1C[C@@H]1CCNC1	20.0

## C15H23BrO2S (±1.2 kJ/mol)

isomer	relative enthalpy (kJ/mol)
C[C@@H]1CC[C@@H]2[C@@]1(Br)CCCC[C@]2(C=O)O[C@@H]1CCS1	0.0
C[C@@H]1CC[C@@H]2[C@@]1(Br)CCCC[C@@]2(C=O)O[C@@H]1CCS1	7.3
C[C@@H]1CC[C@H]2[C@@]1(Br)CCCC[C@@]2(C=O)O[C@@H]1CCS1	8.2
C[C@@H]1CC[C@@H]2[C@]1(Br)CCCC[C@]2(C=O)O[C@H]1CCS1	14.9

## C7H12OSi (±0.8 kJ/mol)

isomer	relative enthalpy (kJ/mol)
CC(=O)C/C=C/C=C/[SiH3]	0.0
CC(=O)C/C=C\C=C\[SiH3]	4.5
CC(=O)C/C=C/C=C\[SiH3]	6.3
CC(=O)C/C=C\C=C/[SiH3]	11.8

## C7H12O2S (±0.8 kJ/mol)

isomer	relative enthalpy (kJ/mol)
O=C(O)C[C@@H]1CC[C@H](S)C1	0.0
O=C(O)C[C@@H]1CC[C@@H](S)C1	0.5

## C16H15NS (±1.2 kJ/mol)

isomer	relative enthalpy (kJ/mol)
Nc1ccc(/C=C/C=C/C=C/c2cccs2)cc1	0.0
Nc1ccc(/C=C/C=C\C=C\c2cccs2)cc1	5.4
Nc1ccc(/C=C/C=C/C=C\c2cccs2)cc1	8.4
Nc1ccc(/C=C/C=C\C=C/c2cccs2)cc1	18.1